# Calculated reaction enthalpies from bond strengths (gas phase, 298.15 K, bond dissociation enthalpies in kJ/mol, ±2 kJ/mol)

NCCC=Cc1cccc(C(=O)O)c1 + hydrogen, [H][H] -> methylamine, CN + CC=Cc1cccc(C(=O)O)c1; broken C-C in NCCC=Cc1cccc(C(=O)O)c1 268.3, H-H in hydrogen, [H][H] 435.4; formed C-H in methylamine, CN 387.8, C-H in CC=Cc1cccc(C(=O)O)c1 347.5; ΔH 703.7 - 735.3 = -31.6 kJ/mol